Tautomers, computed (isolated molecules, 298.15 K, ±1.4 to 3 kJ/mol)

| tautomer A | tautomer B | ΔH (A to B) (kJ/mol) | ΔG (A to B) (kJ/mol) | B at equilibrium (%) |
| --- | --- | --- | --- | --- |
| CC=C1NC=NO1 | CCc1ncno1 | -106 | -104 | >99 |
| CC=C1N=CNO1 | CCc1ncno1 | -132 | -131 | >99 |
| C=C(O)Oc1ccc2[nH]c(C(=O)OC)nc2c1 | COC(=O)c1nc2ccc(OC(C)=O)cc2[nH]1 | -102 | -104 | >99 |
| COC(=O)c1nc2cc(OC(C)=O)ccc2[nH]1 | COC(=O)c1nc2ccc(OC(C)=O)cc2[nH]1 | -1 | 0 | 53 |
| COC(O)=C1N=c2ccc(OC(C)=O)cc2=N1 | COC(=O)c1nc2ccc(OC(C)=O)cc2[nH]1 | -117 | -120 | >99 |
| COC(=O)C1N=c2ccc(OC(C)=O)cc2=N1 | COC(=O)c1nc2ccc(OC(C)=O)cc2[nH]1 | -144 | -143 | >99 |
| COc1ccc(=S)[nH]c1 | COc1ccc(S)nc1 | -12 | -14 | >99 |
| Cc1nccc(=N)[nH]1 | Cc1nccc(N)n1 | -48 | -49 | >99 |
| C=C1N=C(N)C=CN1 | Cc1nccc(N)n1 | -97 | -98 | >99 |
| C=C1NC=CC(=N)N1 | Cc1nccc(N)n1 | -111 | -111 | >99 |
| C=C1N=CCC(=N)N1 | Cc1nccc(N)n1 | -124 | -124 | >99 |